Reaction enthalpies from bond strengths (calculated, gas phase, 298.15 K, bond dissociation enthalpies in kcal/mol, machine-learned potential, ±0.6 kcal/mol)

C#COC(CC1CC1)C(c1cn[nH]n1)C(CO)OC + chloromethane, CCl -> methane, C + C#COC(C(Cl)C1CC1)C(c1cn[nH]n1)C(CO)OC: ΔH -2.4 kcal/mol
  broken: H-C in C#COC(CC1CC1)C(c1cn[nH]n1)C(CO)OC 96.1, C-Cl in chloromethane, CCl 83.6
  formed: H-C in methane, C 104.7, C-Cl in C#COC(C(Cl)C1CC1)C(c1cn[nH]n1)C(CO)OC 77.4

C#COCC1CCC1 + methane, C -> methoxyacetylene, C#COC + methylcyclobutane, CC1CCC1: ΔH 6.1 kcal/mol
  broken: O-C in C#COCC1CCC1 52.1, C-H in methane, C 104.7
  formed: O-C in methoxyacetylene, C#COC 50.2, C-H in methylcyclobutane, CC1CCC1 100.5